Reaction thermochemistry (computed, isolated molecules, 298.15 K, from a machine-learned potential, ±3 kJ/mol)

reaction	reaction enthalpy (kJ/mol)
C=C(C)C(O)C(O)C=O + methane (C) = C=C(C)CO + CC(O)C=O	26
C=C(C)C(O)C(O)C=O + chlorine (ClCl) = C=C(C)C(O)(Cl)C(O)C=O + hydrogen chloride (Cl)	-136
C=C(C)C(O)C(O)C=O + hydrogen bromide (Br) = CC(C)(Br)C(O)C(O)C=O	-83
C=C(C)C(O)C(O)C=O + hydrogen peroxide (OO) = C=C(C)C(O)C(O)C(=O)O + water (O)	-364
C=C(C)C(O)C(O)C=O = C=C(C)C=C(O)C=O + water (O)	-9
C=C(C)C(O)C(O)C=O + hydrogen chloride (Cl) = CC(C)(Cl)C(O)C(O)C=O	-77
C=C(C)C(O)C(O)C=O + hydrogen cyanide (C#N) = C=C(C)C(O)C(O)C(O)C#N	-62
C=C(C)C(O)C(O)C=O = C=C(C)C(=O)C(O)C=O + hydrogen ([H][H])	61
C=CC(O)C(O)C=O + methane (C) = C=CC(C)O + O=CCO	28
C=CC(O)C(O)C=O + hydrogen ([H][H]) = CCC(O)C(O)C=O	-129
C=CC(O)C(O)C=O = C=CC(O)C(=O)C=O + hydrogen ([H][H])	93
C=CC(O)C(O)C=O + hydrogen bromide (Br) = O=CC(O)C(O)CCBr	-77
C=CC(O)C(O)C=O = C=CC=C(O)C=O + water (O)	-12
C=CC(O)C(O)C=O + hydrogen cyanide (C#N) = C=CC(O)C(O)C(O)C#N	-55
C=CC(O)C(O)C=O + hydrogen bromide (Br) = CC(Br)C(O)C(O)C=O	-84
C=CC(O)C(O)C=O + hydrogen chloride (Cl) = CC(Cl)C(O)C(O)C=O	-76
CC(=O)NC(O)C(O)C=O = CC(=O)NC=C(O)C=O + water (O)	9
CC(=O)NC(O)C(O)C=O = CC(=O)NC(O)C(=O)C=O + hydrogen ([H][H])	97
CC(=O)NC(O)C(O)C=O + hydrogen peroxide (OO) = CC(=O)NC(O)C(O)C(=O)O + water (O)	-364
CC(=O)NC(O)C(O)C=O + hydroxylamine (NO) = CC(=O)NC(O)C(O)C=NO + water (O)	-52
CC(=O)NC(O)C(O)C=O + water (O) = CC(=O)NC(O)C(O)C(O)O	-33
CC(=O)NC(O)C(O)C=O + water (O) = acetic acid (CC(=O)O) + NC(O)C(O)C=O	17
CC(=O)NC(O)C(O)C=O + chlorine (ClCl) = CC(=O)NC(O)C(O)(Cl)C=O + hydrogen chloride (Cl)	-131
CC(=O)NC(O)C(O)C=O + chlorine (ClCl) = O=CC(O)C(O)NC(=O)CCl + hydrogen chloride (Cl)	-107
CC(C)(C)C(O)C(O)C=O + hydrogen peroxide (OO) = CC(C)(C)C(O)C(O)C(=O)O + water (O)	-366
CC(C)(C)C(O)C(O)C=O + chlorine (ClCl) = CC(C)(CCl)C(O)C(O)C=O + hydrogen chloride (Cl)	-117
CC(C)(C)C(O)C(O)C=O + hydrogen cyanide (C#N) = CC(C)(C)C(O)C(O)C(O)C#N	-55
CC(C)(C)C(O)C(O)C=O + hydrogen ([H][H]) = CC(C)(C)C(O)C(O)CO	-73
CC(C)(C)C(O)C(O)C=O + methylamine (CN) = CN=CC(O)C(O)C(C)(C)C + water (O)	-19
CC(C)(C)C(O)C(O)C=O + methane (C) = CC(C)(C)C(O)CO + acetaldehyde (CC=O)	25
CC(C)(C)C(O)C(O)C=O + hydroxylamine (NO) = CC(C)(C)C(O)C(O)C=NO + water (O)	-47
CC(C)(C)C(O)C(O)C=O + water (O) = CC(C)(C)C(O)C(O)C(O)O	-33
COC(O)C(O)C=O + hydrogen cyanide (C#N) = COC(O)C(O)C(O)C#N	-68
COC(O)C(O)C=O + methylamine (CN) = CN=CC(O)C(O)OC + water (O)	-27
COC(O)C(O)C=O + methanol (CO) = COC(O)C(O)C(O)OC	-49
COC(O)C(O)C=O + hydrogen peroxide (OO) = COC(O)C(O)C(=O)O + water (O)	-364
COC(O)C(O)C=O + methane (C) = acetaldehyde (CC=O) + COC(O)CO	19
COC(O)C(O)C=O = COC(O)C(=O)C=O + hydrogen ([H][H])	102
COC(O)C(O)C=O = COC(=O)C(O)C=O + hydrogen ([H][H])	27
COC(O)C(O)C=O + chlorine (ClCl) = COC(O)C(O)(Cl)C=O + hydrogen chloride (Cl)	-130
COc1ccc(C(O)C(O)C=O)cc1 + nitric acid (O[N+](=O)[O-]) = COc1ccc(C(O)C(O)C=O)cc1[N+](=O)[O-] + water (O)	-100
COc1ccc(C(O)C(O)C=O)cc1 + hydrogen ([H][H]) = COc1ccc(C(O)C(O)CO)cc1	-73
COc1ccc(C(O)C(O)C=O)cc1 + hydroxylamine (NO) = COc1ccc(C(O)C(O)C=NO)cc1 + water (O)	-51
COc1ccc(C(O)C(O)C=O)cc1 + chlorine (ClCl) = COc1ccc(C(O)C(O)C=O)cc1Cl + hydrogen chloride (Cl)	-115
COc1ccc(C(O)C(O)C=O)cc1 = COc1ccc(C(O)C(=O)C=O)cc1 + hydrogen ([H][H])	93
COc1ccc(C(O)C(O)C=O)cc1 = COc1ccc(C(=O)C(O)C=O)cc1 + hydrogen ([H][H])	58
COc1ccc(C(O)C(O)C=O)cc1 + methane (C) = COc1ccc(C(C)O)cc1 + O=CCO	30
COc1ccc(C(O)C(O)C=O)cc1 = COc1ccc(C=C(O)C=O)cc1 + water (O)	-9
CP(C)C(O)C(O)C=O + water (O) = CP(C)C(O)C(O)C(O)O	-33
CP(C)C(O)C(O)C=O + chlorine (ClCl) = CP(C)C(O)C(O)(Cl)C=O + hydrogen chloride (Cl)	-132
CP(C)C(O)C(O)C=O + hydroxylamine (NO) = CP(C)C(O)C(O)C=NO + water (O)	-48
CP(C)C(O)C(O)C=O + methane (C) = CC(O)P(C)C + O=CCO	31
CP(C)C(O)C(O)C=O + hydrogen peroxide (OO) = CP(C)C(O)C(O)C(=O)O + water (O)	-362
CP(C)C(O)C(O)C=O + hydrogen cyanide (C#N) = CP(C)C(O)C(O)C(O)C#N	-59
CP(C)C(O)C(O)C=O = CP(C)C(O)=CC=O + water (O)	-15
CP(C)C(O)C(O)C=O + hydrogen ([H][H]) = CP(C)C(O)C(O)CO	-75
CS(=O)(=O)C(O)C(O)C=O + hydroxylamine (NO) = CS(=O)(=O)C(O)C(O)C=NO + water (O)	-49
CS(=O)(=O)C(O)C(O)C=O = CS(=O)(=O)C=C(O)C=O + water (O)	20
CS(=O)(=O)C(O)C(O)C=O = CS(=O)(=O)C(=O)C(O)C=O + hydrogen ([H][H])	110
CS(=O)(=O)C(O)C(O)C=O = CS(=O)(=O)C(O)C(=O)C=O + hydrogen ([H][H])	104
CS(=O)(=O)C(O)C(O)C=O + chlorine (ClCl) = CS(=O)(=O)C(O)(Cl)C(O)C=O + hydrogen chloride (Cl)	-123
CS(=O)(=O)C(O)C(O)C=O + methane (C) = CC(O)S(C)(=O)=O + O=CCO	18
CS(=O)(=O)C(O)C(O)C=O + methanol (CO) = COC(O)C(O)C(O)S(C)(=O)=O	-59
CS(=O)(=O)C(O)C(O)C=O + hydrogen cyanide (C#N) = CS(=O)(=O)C(O)C(O)C(O)C#N	-57